Calculated proton affinities of COc1ccc(-c2ccc(C(F)(F)F)s2)cc1 (gas phase, 298.15 K, ±3 kJ/mol)

ion formed	atom	proton affinity (kJ/mol)
C[OH+]c1ccc(-c2ccc(C(F)(F)F)s2)cc1	O	771